Calculated effects of one substituent (gas phase, 298.15 K, ±2 kJ/mol):

Bond dissociation enthalpy

| substituent | molecule | product | bond dissociation enthalpy (kJ/mol) |
| --- | --- | --- | --- |
| aminomethyl | NCc1nc(C(F)(F)F)cs1 | NCc1nc(C(F)(F)F)[c]s1 + [H] | 496.7 |
| vinyl | C=Cc1nc(C(F)(F)F)cs1 | C=Cc1nc(C(F)(F)F)[c]s1 + [H] | 501.2 |
| methyl | Cc1nc(C(F)(F)F)cs1 | Cc1nc(C(F)(F)F)[c]s1 + [H] | 501.3 |
| acetyl | CC(=O)c1nc(C(F)(F)F)cs1 | CC(=O)c1nc(C(F)(F)F)[c]s1 + [H] | 501.4 |
| bromo | FC(F)(F)c1csc(Br)n1 | FC(F)(F)c1[c]sc(Br)n1 + [H] | 501.5 |
| acetamido | CC(=O)Nc1nc(C(F)(F)F)cs1 | CC(=O)Nc1nc(C(F)(F)F)[c]s1 + [H] | 501.6 |
| isopropyl | CC(C)c1nc(C(F)(F)F)cs1 | CC(C)c1nc(C(F)(F)F)[c]s1 + [H] | 501.8 |
| methoxycarbonyl | COC(=O)c1nc(C(F)(F)F)cs1 | COC(=O)c1nc(C(F)(F)F)[c]s1 + [H] | 501.8 |
| phenyl | FC(F)(F)c1csc(-c2ccccc2)n1 | FC(F)(F)c1[c]sc(-c2ccccc2)n1 + [H] | 501.8 |
| chloro | FC(F)(F)c1csc(Cl)n1 | FC(F)(F)c1[c]sc(Cl)n1 + [H] | 501.9 |
| cyclopropyl | FC(F)(F)c1csc(C2CC2)n1 | FC(F)(F)c1[c]sc(C2CC2)n1 + [H] | 501.9 |
| nitro | O=[N+]([O-])c1nc(C(F)(F)F)cs1 | O=[N+]([O-])c1nc(C(F)(F)F)[c]s1 + [H] | 502.0 |
| methoxy | COc1nc(C(F)(F)F)cs1 | COc1nc(C(F)(F)F)[c]s1 + [H] | 502.2 |
| carbamoyl | NC(=O)c1nc(C(F)(F)F)cs1 | NC(=O)c1nc(C(F)(F)F)[c]s1 + [H] | 502.6 |
| hydroxymethyl | OCc1nc(C(F)(F)F)cs1 | OCc1nc(C(F)(F)F)[c]s1 + [H] | 502.7 |
| hydroxy | Oc1nc(C(F)(F)F)cs1 | Oc1nc(C(F)(F)F)[c]s1 + [H] | 503.1 |
| H | FC(F)(F)c1cscn1 | FC(F)(F)c1[c]scn1 + [H] | 503.2 |
| carboxy | O=C(O)c1nc(C(F)(F)F)cs1 | O=C(O)c1nc(C(F)(F)F)[c]s1 + [H] | 503.6 |
| cyano | N#Cc1nc(C(F)(F)F)cs1 | N#Cc1nc(C(F)(F)F)[c]s1 + [H] | 504.0 |
| trifluoromethyl | FC(F)(F)c1csc(C(F)(F)F)n1 | FC(F)(F)c1[c]sc(C(F)(F)F)n1 + [H] | 504.4 |

Oxime formation with NO

| substituent | molecule | product | reaction enthalpy (kJ/mol) |
| --- | --- | --- | --- |
| dihydroxyboryl | CSC(=O)C(=O)B(O)O | CSC(=O)C(=NO)B(O)O + O | -83.4 |
| H | CSC(=O)C=O | CSC(=O)C=NO + O | -69.1 |
| propynyl | CC#CC(=O)C(=O)SC | CC#CC(=NO)C(=O)SC + O | -63.2 |
| carboxy | CSC(=O)C(=O)C(=O)O | CSC(=O)C(=NO)C(=O)O + O | -61.9 |
| ethyl | CCC(=O)C(=O)SC | CCC(=NO)C(=O)SC + O | -53.6 |
| 4-cyanophenyl | CSC(=O)C(=O)c1ccc(C#N)cc1 | CSC(=O)C(=NO)c1ccc(C#N)cc1 + O | -51.6 |